## Computed bond lengths and angles (gas phase, atoms numbered as in the SMILES, hydrogens last)

### CC(=O)Oc1cnccc1C(C)C

bond	length (Å)
C1-C2	1.497
C2=O3	1.199
C2-O4	1.363
O4-C5	1.394
C5:C6	1.388
C6:N7	1.331
N7:C8	1.336
C8:C9	1.386
C9:C10	1.395
C10-C11	1.508
C11-C12	1.528
C11-C13	1.528
C10:C5	1.389

angle	value (degrees)
C1-C2-O3	126.3
C1-C2-O4	110.3
O3-C2-O4	123.4
C2-O4-C5	116.4
O4-C5-C6	117.1
O4-C5-C10	121.7
C6-C5-C10	121.1
C5-C6-N7	123.2
C6-N7-C8	116.5
N7-C8-C9	123.7
C8-C9-C10	120.3
C9-C10-C11	121.6
C9-C10-C5	115.2
C11-C10-C5	123.2

### CC(=O)Oc1cnccc1CO

bond	length (Å)
C1-C2	1.495
C2=O3	1.202
C2-O4	1.357
O4-C5	1.395
C5:C6	1.388
C6:N7	1.330
N7:C8	1.337
C8:C9	1.386
C9:C10	1.393
C10-C11	1.506
C11-O12	1.413
C10:C5	1.387

angle	value (degrees)
C1-C2-O3	126.0
C1-C2-O4	110.4
O3-C2-O4	123.6
C2-O4-C5	117.7
O4-C5-C6	116.6
O4-C5-C10	122.6
C6-C5-C10	120.7
C5-C6-N7	123.0
C6-N7-C8	116.9
N7-C8-C9	123.5
C8-C9-C10	120.0
C9-C10-C11	120.6
C9-C10-C5	115.8
C11-C10-C5	123.6